**Electron affinities of radicals (calculated, gas phase, 298.15 K, from a machine-learned potential, ±2 kJ/mol)**

radical,anion,electron affinity (kJ/mol)
FC(F)(F)OC1=CC([S])C1,FC(F)(F)OC1=CC([S-])C1,235